**Bond strengths (calculated, gas phase, 298.15 K, some bonds left out, ±2 kJ/mol)**

CC(=O)CC(=O)CC(=O)OO

bond: radicals formed; bond dissociation enthalpy (kJ/mol)
O-H: CC(=O)CC(=O)CC(=O)O[O] + hydrogen atom, [H]; 408.6
C-H: [CH2]C(=O)CC(=O)CC(=O)OO + hydrogen atom, [H]; 406.5
C-H: CC(=O)CC(=O)[CH]C(=O)OO + hydrogen atom, [H]; 387.6
C-H: CC(=O)[CH]C(=O)CC(=O)OO + hydrogen atom, [H]; 383.6
C-C: methyl radical, [CH3] + O=[C]CC(=O)CC(=O)OO; 361.5
C-O: CC(=O)CC(=O)C[C]=O + [O]O; 343.3
C-C: [CH2]C(C)=O + O=[C]CC(=O)OO; 335.5
C-C: CC(=O)C[C]=O + [CH2]C(=O)OO; 333.4
C-C: acetyl radical, C[C]=O + [CH2]C(=O)CC(=O)OO; 325.9
O-O: CC(=O)CC(=O)CC([O])=O + hydroxyl radical, [OH]; 194.7

C=CS(=O)(=O)CCc1ccco1

C-H: C=CS(=O)(=O)CCc1[c]cco1 + hydrogen atom, [H]; 504.9
C-H: C=CS(=O)(=O)CCc1c[c]co1 + hydrogen atom, [H]; 502.4
C-H: C=CS(=O)(=O)CCc1cc[c]o1 + hydrogen atom, [H]; 502.2
C-C: [CH2]CS(=O)(=O)C=C + [c]1ccco1; 471.1
C-H: [CH]=CS(=O)(=O)CCc1ccco1 + hydrogen atom, [H]; 470.1
C-H: C=[C]S(=O)(=O)CCc1ccco1 + hydrogen atom, [H]; 466.6
C-H: C=CS(=O)(=O)[CH]Cc1ccco1 + hydrogen atom, [H]; 421.3
C-H: C=CS(=O)(=O)C[CH]c1ccco1 + hydrogen atom, [H]; 352.6
C-S: vinyl radical, [CH]=C + O=[S](=O)CCc1ccco1; 335.7
C-C: [CH2]S(=O)(=O)C=C + [CH2]c1ccco1; 328.6
C-S: C=C[S](=O)=O + [CH2]Cc1ccco1; 308.8

CC(=O)CNC(=O)OCC1CC1

N-H: CC(=O)C[N]C(=O)OCC1CC1 + hydrogen atom, [H]; 459.0
C-H: CC(=O)CNC(=O)OCC1[CH]C1 + hydrogen atom, [H]; 456.0
C-H: CC(=O)CNC(=O)OC[C]1CC1 + hydrogen atom, [H]; 449.2
C-N: CC(=O)C[NH] + O=[C]OCC1CC1; 427.0
C-O: CC(=O)CN[C]=O + [O]CC1CC1; 416.2
C-C: [CH2]OC(=O)NCC(C)=O + [CH]1CC1; 413.4
C-H: CC(=O)CNC(=O)O[CH]C1CC1 + hydrogen atom, [H]; 409.5
C-H: [CH2]C(=O)CNC(=O)OCC1CC1 + hydrogen atom, [H]; 402.9
C-N: [CH2]C(C)=O + [NH]C(=O)OCC1CC1; 383.0
C-O: CC(=O)CNC([O])=O + [CH2]C1CC1; 365.7
C-C: methyl radical, [CH3] + O=[C]CNC(=O)OCC1CC1; 361.8
C-H: CC(=O)[CH]NC(=O)OCC1CC1 + hydrogen atom, [H]; 338.5
C-C: acetyl radical, C[C]=O + [CH2]NC(=O)OCC1CC1; 327.7

CCOC1CCNCN1

C-H: [CH2]COC1CCNCN1 + hydrogen atom, [H]; 430.1
C-H: CCOC1[CH]CNCN1 + hydrogen atom, [H]; 425.7
N-H: CCOC1CC[N]CN1 + hydrogen atom, [H]; 402.5
N-H: CCOC1CCNC[N]1 + hydrogen atom, [H]; 401.4
C-H: C[CH]OC1CCNCN1 + hydrogen atom, [H]; 399.3
C-H: CCO[C]1CCNCN1 + hydrogen atom, [H]; 394.7
C-H: CCOC1CCN[CH]N1 + hydrogen atom, [H]; 389.9
C-H: CCOC1C[CH]NCN1 + hydrogen atom, [H]; 385.8
C-C: methyl radical, [CH3] + [CH2]OC1CCNCN1; 364.8
C-O: ethyl radical, [CH2]C + [O]C1CCNCN1; 358.5
C-O: CC[O] + [CH]1CCNCN1; 353.1

C=COC(C=CCCl)OC(F)(F)F

C-F: C=COC(C=CCCl)O[C](F)F + fluorine atom, [F]; 533.1
C-H: [CH]=COC(C=CCCl)OC(F)(F)F + hydrogen atom, [H]; 473.3
C-H: C=COC([C]=CCCl)OC(F)(F)F + hydrogen atom, [H]; 468.9
C-H: C=[C]OC(C=CCCl)OC(F)(F)F + hydrogen atom, [H]; 462.4
C-H: C=COC(C=[C]CCl)OC(F)(F)F + hydrogen atom, [H]; 456.1
C-O: C=COC([O])C=CCCl + F[C](F)F; 425.9
C-C: C=CO[CH]OC(F)(F)F + [CH]=CCCl; 425.7
C-C: [CH]=CC(OC=C)OC(F)(F)F + [CH2]Cl; 417.9
C-O: vinyl radical, [CH]=C + [O]C(C=CCCl)OC(F)(F)F; 414.4
C-H: C=CO[C](C=CCCl)OC(F)(F)F + hydrogen atom, [H]; 362.3
C-H: C=COC(C=C[CH]Cl)OC(F)(F)F + hydrogen atom, [H]; 350.5
C-O: C=CO[CH]C=CCCl + [O]C(F)(F)F; 347.2
C-Cl: [CH2]C=CC(OC=C)OC(F)(F)F + chlorine atom, [Cl]; 289.1
C-O: C=C[O] + FC(F)(F)O[CH]C=CCCl; 217.9

BCC=O

B-H: [BH]CC=O + hydrogen atom, [H]; 438.0
C-B: [BH2] + [CH2]C=O; 410.1
C-H: B[CH]C=O + hydrogen atom, [H]; 377.4
C-H: BC[C]=O + hydrogen atom, [H]; 373.9
C-C: B[CH2] + formyl radical, [CH]=O; 319.8